# Geometry and vibrations, computed (isolated molecules, Å, at the energy minimum)

## CCc1nccc(NCC=O)c1OC(=O)[C@H]1O[C@H]1/C=N\O, C13H15N3O5

Vibrational wavenumbers, cm⁻¹: 30, 47, 48, 52, 74, 80, 87, 91, 120, 137, 151, 176, 196, 214, 227, 237, 245, 267, 293, 336, 356, 366, 385, 453, 478, 498, 538, 550, 561, 578, 635, 659, 672, 712, 738, 745, 771, 791, 795, 817, 821, 852, 867, 874, 911, 919, 946, 954, 960, 976, 1028, 1067, 1071, 1085, 1092, 1094, 1146, 1153, 1198, 1218, 1249, 1259, 1268, 1284, 1302, 1308, 1317, 1358, 1368, 1375, 1390, 1410, 1426, 1440, 1462, 1468, 1479, 1492, 1503, 1507, 1516, 1554, 1617, 1657, 1709, 1792, 1816, 2951, 2974, 3027, 3042, 3057, 3110, 3122, 3130, 3138, 3172, 3183, 3204, 3215, 3573, 3702
Zero-point energy: 174.9 kcal/mol
Entropy at 298.15 K (vibrations below 60 cm^-1 counted as 60): 617.8 J/(mol K)
Rotational constants (GHz): 0.373, 0.317, 0.195

36
CCc1nccc(NCC=O)c1OC(=O)[C@H]1O[C@H]1/C=N\O
C -1.4292 -0.3980 -1.9069
O 3.7972 1.1176 1.4532
C 1.1853 -0.1936 -2.6855
H -1.0826 0.7994 4.2605
H -2.1072 2.1765 2.4870
H 5.2143 0.7408 0.0893
H 1.6248 0.1411 0.5688
H -0.1669 -1.6048 2.8675
C 0.0496 -0.5498 2.9587
C 3.2371 0.2954 -0.7437
O 1.4020 1.1805 2.8935
O -2.3167 0.0665 2.6981
H -2.8650 -2.7124 -1.5345
N 1.2621 -0.2009 2.7724
H -3.4662 -0.4353 -2.3930
H -4.1807 -2.0121 -0.5881
H 3.5925 -0.7015 -1.0478
C -1.1744 1.2385 0.7912
C -2.8643 -0.5500 -1.4940
H 3.4390 0.9550 -1.5949
C 4.1454 0.7556 0.3557
C -1.0512 0.3985 3.2531
H 2.1943 -0.1373 -3.0643
C -3.1283 -1.9091 -0.8477
C -0.4466 -0.1080 -0.9743
C 0.8995 0.0093 -1.3313
H -3.1429 0.2475 -0.8039
C -1.6574 1.2338 2.2063
O -0.7981 0.0063 0.3735
H 0.3599 -0.6408 -4.6042
H -2.5423 -2.0250 0.0628
N 1.8509 0.3344 -0.3956
N -1.1352 -0.5881 -3.2014
C 0.1446 -0.4812 -3.5552
O -1.1415 2.2281 0.1179
H 2.2984 1.3231 2.5569

## CCc1nccc(NCC=O)c1OC(=O)[C@H]1O[C@@H]1/C=N/O, C13H15N3O5

Vibrational wavenumbers, cm⁻¹: 20, 30, 32, 44, 70, 77, 81, 89, 105, 123, 157, 160, 175, 204, 218, 233, 246, 262, 270, 317, 339, 375, 395, 429, 444, 489, 493, 530, 544, 566, 572, 598, 644, 670, 724, 748, 762, 766, 797, 815, 834, 850, 880, 911, 930, 941, 956, 979, 982, 1006, 1036, 1094, 1101, 1102, 1110, 1124, 1145, 1171, 1189, 1209, 1238, 1257, 1260, 1271, 1290, 1298, 1309, 1319, 1344, 1368, 1386, 1410, 1417, 1420, 1465, 1489, 1494, 1496, 1498, 1511, 1516, 1540, 1620, 1653, 1699, 1782, 1810, 2971, 2985, 3031, 3052, 3058, 3067, 3125, 3138, 3145, 3174, 3175, 3182, 3193, 3560, 3837
Zero-point energy: 174.4 kcal/mol
Entropy at 298.15 K (vibrations below 60 cm^-1 counted as 60): 630.5 J/(mol K)
Rotational constants (GHz): 0.360, 0.203, 0.141

36
CCc1nccc(NCC=O)c1OC(=O)[C@H]1O[C@@H]1/C=N/O
C 1.2950 1.0342 -1.5262
C 0.1596 0.8671 -2.5035
O -6.2982 -0.7482 0.1746
C 1.4167 -0.9036 2.4352
O -0.0457 0.0187 0.2093
O 2.9848 -0.9373 4.2393
H 0.1371 -0.1798 -2.8165
N 2.3971 1.6568 -1.9422
H 4.2716 2.3214 -1.4211
C 1.1775 0.5486 -0.2239
H 1.4960 -1.7239 1.7083
C 2.0070 -1.4160 3.7188
H 1.1728 1.5743 -4.2772
H -0.5939 1.6147 -4.3733
H -2.5475 0.3703 0.3963
H 4.1890 1.5122 0.9080
H -6.8420 0.0034 -0.0724
C 3.3481 1.3605 0.2452
O 0.3231 -1.9352 -0.8738
N -5.0180 -0.2063 0.2045
C 0.2623 1.7732 -3.7192
H 0.2835 2.8204 -3.4233
H 2.9745 0.4049 2.5458
O -1.9975 -1.2245 1.6891
H 1.4865 -2.2781 4.1643
H 0.3510 -0.7264 2.6011
H -4.4404 -2.1081 0.7784
C -2.7511 -0.6714 0.6071
N 2.1230 0.2807 2.0169
H -0.7814 1.0478 -1.9786
C 2.2048 0.6937 0.7071
C -4.1600 -1.0862 0.5385
C 3.3898 1.8101 -1.0573
C -0.3586 -1.2303 -0.1829
H -1.9338 -2.6824 0.1364
C -1.6830 -1.6551 0.3671

## CCc1nccc(NCC=O)c1OC(=O)[C@H]1O[C@@H]1/C=N\O, C13H15N3O5

Vibrational wavenumbers, cm⁻¹: 30, 35, 38, 51, 62, 71, 79, 86, 97, 114, 129, 160, 183, 206, 224, 239, 264, 276, 296, 308, 351, 359, 384, 434, 484, 500, 526, 539, 561, 568, 586, 617, 650, 680, 736, 746, 758, 791, 807, 819, 847, 858, 865, 915, 931, 932, 944, 977, 980, 1014, 1052, 1068, 1075, 1093, 1105, 1126, 1137, 1154, 1173, 1179, 1205, 1244, 1264, 1266, 1285, 1295, 1306, 1342, 1348, 1359, 1377, 1378, 1409, 1416, 1464, 1478, 1489, 1494, 1500, 1507, 1517, 1554, 1623, 1656, 1701, 1782, 1845, 2970, 3032, 3040, 3063, 3091, 3108, 3122, 3130, 3158, 3173, 3176, 3202, 3214, 3580, 3800
Zero-point energy: 174.7 kcal/mol
Entropy at 298.15 K (vibrations below 60 cm^-1 counted as 60): 630.2 J/(mol K)
Rotational constants (GHz): 0.408, 0.238, 0.165

36
CCc1nccc(NCC=O)c1OC(=O)[C@H]1O[C@@H]1/C=N\O
H -3.2990 -3.2260 -2.4416
H -0.3499 -4.4031 -0.2363
C -1.5848 -1.8176 -2.3216
H -0.5422 -1.9207 -2.5978
H -1.3617 4.0207 2.1696
C 2.1388 -1.8901 1.1841
C -1.8027 3.6333 1.2525
H -0.3205 4.5143 -0.0490
N 1.4660 3.2201 1.1219
H 3.3087 2.9134 1.9668
O -2.2888 -0.8100 -3.0332
C 2.0202 -3.1705 0.3940
C -0.7433 3.5330 0.1562
H 2.2002 -3.0657 -0.6883
C 1.3459 0.4192 0.8263
H -2.2317 2.6551 1.4676
H 3.1605 -1.5259 1.0629
H -2.6087 4.3005 0.9513
H 0.2783 -1.2594 0.5061
H -1.1915 3.1622 -0.7658
C 2.4547 2.4203 1.5202
H 1.9549 -2.0900 2.2423
C 0.3091 1.2679 0.4293
H -2.8101 -0.5356 -0.9882
O -0.8489 0.6616 -0.0675
C -0.8647 0.4068 -1.4072
C -2.3212 -3.0605 -2.0106
C 0.3889 2.6412 0.5710
O 1.7121 -4.2315 0.8807
N -1.8764 -3.9828 -1.2490
C 2.4549 1.0373 1.4037
H 3.2989 0.4697 1.7644
C -1.9793 -0.5478 -1.6813
O -0.0720 0.8203 -2.1963
N 1.2291 -0.9350 0.5958
O -0.6237 -3.6249 -0.7331

## NS(=O)(=O)c1cc(Br)c2nnsc2c1, C6H4BrN3O2S2

Vibrational wavenumbers, cm⁻¹: 22, 80, 110, 116, 154, 184, 198, 237, 259, 279, 352, 363, 409, 466, 491, 522, 526, 545, 570, 589, 620, 635, 708, 760, 820, 837, 893, 898, 909, 934, 1089, 1093, 1154, 1202, 1216, 1259, 1335, 1371, 1413, 1421, 1452, 1577, 1590, 1624, 3217, 3224, 3541, 3658
Zero-point energy: 67.1 kcal/mol
Entropy at 298.15 K (vibrations below 60 cm^-1 counted as 60): 474.3 J/(mol K)
Rotational constants (GHz): 0.530, 0.308, 0.203

18
NS(=O)(=O)c1cc(Br)c2nnsc2c1
S 0.8372 2.8244 -2.1238
H -0.5959 -3.6276 0.6177
O -2.2617 -1.6603 -1.2678
C 0.4449 1.6095 -0.9931
C -0.4929 -0.3083 0.0262
H -0.4679 -3.4032 -1.0517
Br 1.9185 1.4626 2.8975
C 1.1384 1.9028 0.1908
H 0.0446 -0.6799 2.0850
H -0.9402 0.2486 -1.9890
C -0.3888 0.4881 -1.0928
N 1.8612 3.6213 -1.0087
O -2.1846 -1.8475 1.2250
N -0.4716 -2.9717 -0.1393
C 1.0011 1.0679 1.3138
N 1.9136 3.0399 0.1196
C 0.1831 -0.0337 1.2311
S -1.5389 -1.7328 -0.0406

## COC(Cc1ccccc1)(OC)SC, C11H16O2S

Vibrational wavenumbers, cm⁻¹: 53, 68, 76, 91, 127, 132, 160, 174, 188, 210, 218, 254, 260, 314, 349, 377, 396, 413, 458, 479, 594, 624, 632, 692, 711, 737, 771, 846, 860, 865, 926, 975, 986, 988, 1000, 1005, 1019, 1039, 1051, 1080, 1106, 1120, 1169, 1173, 1182, 1190, 1200, 1218, 1224, 1243, 1254, 1336, 1353, 1357, 1368, 1467, 1470, 1474, 1478, 1489, 1493, 1496, 1508, 1518, 1529, 1534, 1632, 1654, 3030, 3041, 3048, 3054, 3101, 3110, 3113, 3145, 3147, 3151, 3156, 3176, 3182, 3191, 3199, 3207
Zero-point energy: 158.0 kcal/mol
Entropy at 298.15 K (vibrations below 60 cm^-1 counted as 60): 510.6 J/(mol K)
Rotational constants (GHz): 1.082, 0.424, 0.407

30
COC(Cc1ccccc1)(OC)SC
C 1.6124 0.7374 0.8991
C 2.0504 3.0906 0.6096
C 0.6633 -0.6608 -0.9720
H -0.9567 2.0892 0.3018
H 1.5925 -0.1418 1.5282
H 0.6437 -0.6196 -2.0607
H 0.4005 -3.1618 -1.9774
C 1.6333 2.9989 -0.7138
C -0.4428 -3.2762 -1.2958
C 2.0435 1.9545 1.4132
H -1.6501 -1.9584 2.4793
H -2.0602 -2.8813 1.0137
H -1.0796 -4.0811 -1.6503
C -1.8454 -1.8912 1.4135
C 1.1765 0.6396 -0.4227
H 1.6413 3.8749 -1.3471
H 0.8640 1.7120 -2.2506
H 1.3290 -1.4712 -0.6693
O -1.2586 -2.1129 -1.2743
H -2.7145 1.9642 0.5367
H -0.0726 -3.5176 -0.2987
H -2.7029 -1.2456 1.2260
H -1.6261 0.8627 1.3991
S -2.0051 0.2495 -0.8982
O -0.6623 -1.3514 0.8357
H 2.3836 4.0375 1.0103
C 1.2024 1.7791 -1.2250
H 2.3734 2.0171 2.4408
C -0.7498 -1.0418 -0.5217
C -1.7831 1.4055 0.4705